Reaction enthalpies from bond strengths (computed, isolated molecules, 298.15 K, bond dissociation enthalpies in kJ/mol, machine-learned potential, ±1.9 kJ/mol)

CC(Cl)N=[N+]=[N-] + N -> NCl + CCN=[N+]=[N-]; broken Cl-C in CC(Cl)N=[N+]=[N-] 318.4, N-H in N 448.6; formed Cl-N in NCl 256.4, C-H in CCN=[N+]=[N-] 377.0; ΔH 767.0 - 633.4 = 133.6 kJ/mol

Oc1nc(F)cs1 + O -> Oc1csc(O)n1 + F; broken C-F in Oc1nc(F)cs1 532.6, O-H in O 496.4; formed C-O in Oc1csc(O)n1 481.8, F-H in F 570.3; ΔH 1029.0 - 1052.1 = -23.1 kJ/mol